Calculated positions (Å) and forces (eV/Å, ±0.009), a distorted molecule. Atoms in the order of the SMILES, hydrogens last

CSC(=O)/C=C/[C@H](O)c1ccncc1

Energy above the relaxed shape: 3.824 eV

atom  x (Å)   y (Å)   z (Å)   Fx (eV/Å)  Fy (eV/Å)  Fz (eV/Å)
C1    2.850   -0.600  4.302   1.373      -3.317     4.328
S2    1.250   -0.068  3.951   -0.311     0.437      -1.733
C3    1.608   0.180   2.165   -0.827     -0.905     -0.119
O4    2.683   -0.083  1.627   -1.875     0.763      1.103
C5    0.293   0.555   1.473   4.019      -0.071     -0.215
C6    0.417   0.803   0.167   3.969      -1.857     0.935
C7    -0.723  1.191   -0.536  1.951      3.673      -6.820
O8    -1.739  1.501   0.226   -6.126     1.548      0.475
C9    -1.032  0.258   -1.658  -0.484     -1.791     -1.258
C10   -0.758  0.508   -3.068  1.311      3.155      3.917
C11   -1.079  -0.389  -3.976  -1.950     -1.571     -1.289
N12   -1.799  -1.533  -3.791  2.086      0.852      1.406
C13   -1.802  -1.779  -2.504  -4.849     -5.487     3.755
C14   -1.600  -0.995  -1.311  2.056      2.554      -5.462
H15   2.868   -0.881  5.530   0.035      1.169      -3.137
H16   3.147   -1.613  3.894   -0.523     1.373      -0.101
H17   3.578   0.147   4.085   0.565      0.359      -0.069
H18   -0.547  0.770   2.064   -0.961     0.043      0.514
H19   1.484   0.614   -0.398  -2.995     0.509      1.533
H20   -0.297  2.159   -1.182  -0.956     -1.423     1.390
H21   -2.591  1.750   -0.364  3.149      -0.949     2.054
H22   -0.282  1.498   -3.383  -0.655     -1.548     0.561
H23   -0.955  -0.149  -4.958  0.555      0.594      -2.648
H24   -2.445  -2.912  -2.205  2.073      3.215      -0.996
H25   -1.722  -1.165  -0.306  -0.629     -1.327     1.878

Bond to hydrogen, length, relaxed length, force on H away from its neighbour:
C1–H15 1.260 1.086 -3.318
C1–H16 1.132 1.085 -1.330
C1–H17 1.065 1.085 0.652
C5–H18 1.049 1.080 1.068
C6–H19 1.222 1.084 -3.402
C7–H20 1.239 1.097 -2.165
O8–H21 1.066 0.959 -3.876
C10–H22 1.143 1.083 -1.769
C11–H23 1.018 1.081 2.761
C13–H24 1.337 1.082 -3.945
C14–H25 1.027 1.081 2.133